## Computed heats of reaction (gas phase, 298.15 K, from a machine-learned potential, ±4 kJ/mol)

{"reaction": "CC(=O)OCNC(=O)c1cccc(OC(C)=O)c1 + O[N+](=O)[O-] -> CC(=O)OCNC(=O)c1cc(OC(C)=O)cc([N+](=O)[O-])c1 + O", "type": "nitration of the aromatic ring with nitric acid", "heat_of_reaction_kj_per_mol": -118, "gibbs_energy_of_reaction_kj_per_mol": -112, "log10_k": 19.6}
{"reaction": "CC(=O)OCNC(=O)c1cccc(OC(C)=O)c1 + C -> CC(=O)OCNC=O + CC(=O)Oc1cccc(C)c1", "type": "exchange of groups with methane", "heat_of_reaction_kj_per_mol": 36, "gibbs_energy_of_reaction_kj_per_mol": 19, "log10_k": -3.4}
{"reaction": "CC(=O)OCNC(=O)c1cccc(OC(C)=O)c1 + ClCl -> CC(=O)OCNC(=O)c1cccc(OC(=O)CCl)c1 + Cl", "type": "chlorination of a saturated carbon", "heat_of_reaction_kj_per_mol": -92, "gibbs_energy_of_reaction_kj_per_mol": -87, "log10_k": 15.2}
{"reaction": "CC(=O)OCNC(=O)c1cccc(OC(C)=O)c1 + ClCl -> CC(=O)Oc1cccc(C(=O)NCOC(=O)CCl)c1 + Cl", "type": "chlorination of a saturated carbon", "heat_of_reaction_kj_per_mol": -95, "gibbs_energy_of_reaction_kj_per_mol": -90, "log10_k": 15.8}
{"reaction": "CC(=O)OCNC(=O)c1cccc(OC(C)=O)c1 + O[N+](=O)[O-] -> CC(=O)OCNC(=O)c1cc(OC(C)=O)ccc1[N+](=O)[O-] + O", "type": "nitration of the aromatic ring with nitric acid", "heat_of_reaction_kj_per_mol": -106, "gibbs_energy_of_reaction_kj_per_mol": -97, "log10_k": 16.9}
{"reaction": "CC(=O)OCNC(=O)c1cccc(OC(C)=O)c1 + ClCl -> CC(=O)OCNC(=O)c1ccc(Cl)c(OC(C)=O)c1 + Cl", "type": "chlorination of the aromatic ring", "heat_of_reaction_kj_per_mol": -118, "gibbs_energy_of_reaction_kj_per_mol": -115, "log10_k": 20.1}
{"reaction": "CC(=O)OCNC(=O)c1cccc(OC(C)=O)c1 + O -> CC(=O)OCN + CC(=O)Oc1cccc(C(=O)O)c1", "type": "hydrolysis of the C(=O)-N bond", "heat_of_reaction_kj_per_mol": 18, "gibbs_energy_of_reaction_kj_per_mol": 7, "log10_k": -1.2}
{"reaction": "CC(=O)OCNC(=O)c1cccc(OC(C)=O)c1 + C -> CC + CC(=O)OCNC(=O)c1cccc(OC=O)c1", "type": "exchange of groups with methane", "heat_of_reaction_kj_per_mol": 43, "gibbs_energy_of_reaction_kj_per_mol": 42, "log10_k": -7.4}